# Calculated conformers (isolated molecules, atoms numbered as in the SMILES, hydrogens last, machine-learned potential, ±0.4 kJ/mol)

## CO[C@@]1(Cl)CSC[C@H](C(=O)[C@H](n2ccc(NN)c2)S(C)(=O)=O)SC1

conformer  shape                                                                                                 relative energy (kJ/mol)
1          C1-O2-C3-Cl4 67°; C7-C8-C9-O10 139°; C8-C9-C11-N12 -113°; C9-C11-N12-C13 148°; C14-C15-N16-N17 164°   0.0
2          C1-O2-C3-Cl4 68°; C7-C8-C9-O10 -16°; C8-C9-C11-N12 -93°; C9-C11-N12-C13 -36°; C14-C15-N16-N17 -161°   0.9
3          C1-O2-C3-Cl4 -67°; C7-C8-C9-O10 -22°; C8-C9-C11-N12 -39°; C9-C11-N12-C13 -58°; C14-C15-N16-N17 -39°   5.2
4          C1-O2-C3-Cl4 69°; C7-C8-C9-O10 -101°; C8-C9-C11-N12 -180°; C9-C11-N12-C13 -59°; C14-C15-N16-N17 163°  7.0
5          C1-O2-C3-Cl4 68°; C7-C8-C9-O10 122°; C8-C9-C11-N12 10°; C9-C11-N12-C13 100°; C14-C15-N16-N17 168°     11.7

## CO[C@@]1(Cl)Cc2nc[nH]c2[C@@H](B(O)O)C1

conformer  shape                                                                                                                relative energy (kJ/mol)
1          C1-O2-C3-Cl4 64°; C10-C11-B12-O13 137°; C11-B12-O13-H24 -3°; C11-B12-O14-H25 -178°; hydrogen bond N9-H···O14 2.29 Å  0.0
2          C1-O2-C3-Cl4 -69°; C10-C11-B12-O13 -42°; C11-B12-O13-H24 -178°; C11-B12-O14-H25 177°                                 6.0
3          C1-O2-C3-Cl4 -73°; C10-C11-B12-O13 -18°; C11-B12-O13-H24 -178°; C11-B12-O14-H25 180°                                 8.9
4          C1-O2-C3-Cl4 65°; C10-C11-B12-O13 140°; C11-B12-O13-H24 177°; C11-B12-O14-H25 -178°                                  9.7
5          C1-O2-C3-Cl4 -175°; C10-C11-B12-O13 137°; C11-B12-O13-H24 178°; C11-B12-O14-H25 -178°                                31.6

## CO[C@@]1(Cl)Cc2nc[nH]c2[C@H](B(O)O)C1

conformer  shape                                                                                  relative energy (kJ/mol)
1          C1-O2-C3-Cl4 -72°; C10-C11-B12-O13 43°; C11-B12-O13-H24 178°; C11-B12-O14-H25 3°       0.0
2          C1-O2-C3-Cl4 64°; C10-C11-B12-O13 -133°; C11-B12-O13-H24 3°; C11-B12-O14-H25 179°      5.7
3          C1-O2-C3-Cl4 -71°; C10-C11-B12-O13 -139°; C11-B12-O13-H24 -177°; C11-B12-O14-H25 178°  12.7
4          C1-O2-C3-Cl4 -69°; C10-C11-B12-O13 23°; C11-B12-O13-H24 178°; C11-B12-O14-H25 -178°    16.1
5          C1-O2-C3-Cl4 67°; C10-C11-B12-O13 -162°; C11-B12-O13-H24 -178°; C11-B12-O14-H25 178°   19.1

## CO[C@@]1(Cl)N[C@]2(F)COCC[C@]21Cl

conformer  shape                                                                                            relative energy (kJ/mol)
1          C1-O2-C3-Cl4 59°; N5 on C6 equatorial; F7 on C6 axial; Cl13 on C12 axial; C3 on C12 equatorial   0.0
2          C1-O2-C3-Cl4 -71°; N5 on C6 equatorial; F7 on C6 axial; Cl13 on C12 axial; C3 on C12 equatorial  1.7
3          C1-O2-C3-Cl4 57°                                                                                 7.1
4          C1-O2-C3-Cl4 -70°                                                                                8.8

## CO[C@@]1(Cl)NC[C@]2(C)CCS[C@@H]2O1

conformer  shape                                                                                                          relative energy (kJ/mol)
1          C1-O2-C3-Cl4 61°                                                                                               0.0
2          C1-O2-C3-Cl4 60°                                                                                               10.0
3          C1-O2-C3-Cl4 167°                                                                                              14.3
4          C1-O2-C3-Cl4 174°                                                                                              16.9
5          C1-O2-C3-Cl4 68°; O2 on C3 equatorial; Cl4 on C3 axial; C8 on C7 axial; C9 on C7 equatorial; S11 on C12 axial  19.1

## CO[C@@]1(Cl)NC[C@]2(C)CCS[C@H]2O1

conformer  shape                                                                                                                relative energy (kJ/mol)
1          C1-O2-C3-Cl4 68°; O2 on C3 equatorial; Cl4 on C3 axial; C8 on C7 axial; C9 on C7 equatorial; S11 on C12 equatorial   0.0
2          C1-O2-C3-Cl4 68°; O2 on C3 equatorial; Cl4 on C3 axial; C8 on C7 axial; C9 on C7 equatorial; S11 on C12 equatorial   10.2
3          C1-O2-C3-Cl4 173°; O2 on C3 equatorial; Cl4 on C3 axial; C8 on C7 axial; C9 on C7 equatorial; S11 on C12 equatorial  10.9
4          C1-O2-C3-Cl4 -72°; O2 on C3 equatorial; Cl4 on C3 axial; C8 on C7 axial; C9 on C7 equatorial; S11 on C12 equatorial  14.5
5          C1-O2-C3-Cl4 159°; O2 on C3 equatorial; Cl4 on C3 axial; C8 on C7 axial; C9 on C7 equatorial; S11 on C12 equatorial  32.5